Interaction energies of hydrogen peroxide (OO) and bromine (BrBr), O···Br, computed (isolated molecules, molecules kept rigid in the shapes that they have in contact, zero with the same shapes far apart, ±0.1 kcal/mol)

| distance (Å) | energy (kcal/mol) |
| --- | --- |
| 2.38 | -0.7 |
| 2.58 | -3.2 |
| 2.78 | -3.8 |
| 2.98 | -3.5 |
| 3.18 | -3.0 |
| 3.48 | -2.1 |
| 3.78 | -1.4 |
| 4.28 | -0.7 |
| 4.78 | -0.4 |
| 5.78 | -0.1 |
| 6.78 | 0.0 |
| 8.78 | 0.0 |